Reaction enthalpies from bond strengths (calculated, gas phase, 298.15 K, bond dissociation enthalpies in kJ/mol, ±2 kJ/mol):

CC(=O)c1cccc2cc(F)[nH]c12 + N -> CN + O=Cc1cccc2cc(F)[nH]c12: ΔH 72.9 kJ/mol
  broken: C-C in CC(=O)c1cccc2cc(F)[nH]c12 363.7, N-H in N 448.6
  formed: C-N in CN 352.4, C-H in O=Cc1cccc2cc(F)[nH]c12 387.0

CC(CCC=O)C(=O)O + [H][H] -> CC=O + CC(C)C(=O)O: ΔH -41.1 kJ/mol
  broken: C-C in CC(CCC=O)C(=O)O 349.4, H-H in [H][H] 435.4
  formed: C-H in CC=O 398.6, C-H in CC(C)C(=O)O 427.3

CS(=O)Cc1ccc(Cl)cc1 + C -> Cc1ccc(CS(C)=O)cc1 + Cl: ΔH -20.1 kJ/mol
  broken: C-Cl in CS(=O)Cc1ccc(Cl)cc1 405.9, C-H in C 438.0
  formed: C-C in Cc1ccc(CS(C)=O)cc1 432.9, Cl-H in Cl 431.1

COC(O)(CC=O)Oc1ccccc1 + ClCl -> Cl + O=CCC(O)(OCCl)Oc1ccccc1: ΔH -116.7 kJ/mol
  broken: H-C in COC(O)(CC=O)Oc1ccccc1 413.9, Cl-Cl in ClCl 242.0
  formed: H-Cl in Cl 431.1, C-Cl in O=CCC(O)(OCCl)Oc1ccccc1 341.5